# Isomers, computed (gas phase, 298.15 K, machine-learned potential, ±0.2 kcal/mol)

## C5H8BrNO2

isomer	enthalpy above the lowest of these (kcal/mol)
CC(=O)OC/N=C/CBr	0.0
CC(=O)OC/N=C\CBr	4.2

## C3H9ClOSi

isomer	enthalpy above the lowest of these (kcal/mol)
OCCC[SiH2]Cl	0.0
CO[SiH2]CCCl	9.2
OCC[SiH2]CCl	31.2